Calculated electron affinities of radicals (gas phase, 298.15 K, machine-learned potential, ±0.6 kcal/mol)

radical: anion | electron affinity (kcal/mol)
- O=C(NCc1ccccc1)[C](O)CC(F)(F)F: O=C(NCc1ccccc1)[C-](O)CC(F)(F)F | 35.5
- O=C(NCC(F)(F)F)[C](O)CS: O=C(NCC(F)(F)F)[C-](O)CS | 37.5
- O=C(NCC1CC1)[C](CO)CCc1ccccc1: O=C(NCC1CC1)[C-](CO)CCc1ccccc1 | 38.6
- O=C(NCO)[C](CC1CC1)C1CC1: O=C(NCO)[C-](CC1CC1)C1CC1 | 40.9
- O=C(NCS)[C](CO)CO: O=C(NCS)[C-](CO)CO | 48.7
- O=C(NCS)[C](S)CCc1ccccc1: O=C(NCS)[C-](S)CCc1ccccc1 | 48.9
- O=C(NCc1ccccc1)[C](Br)CCO: O=C(NCc1ccccc1)[C-](Br)CCO | 53.3
- [O]CNC(=O)C(CC1CC1)C1CC1: O=C(NC[O-])C(CC1CC1)C1CC1 | 56.6
- O=C([CH]CC(F)(F)F)NC[N+](=O)[O-]: O=C([CH-]CC(F)(F)F)NC[N+](=O)[O-] | 57.6
- O=C(NC[N+](=O)[O-])[C](Br)CF: O=C(NC[N+](=O)[O-])[C-](Br)CF | 64.5
- O=C(NC[S])C(S)CCc1ccccc1: O=C(NC[S-])C(S)CCc1ccccc1 | 65.3
- [O]CC(CCc1ccccc1)C(=O)NCC1CC1: O=C(NCC1CC1)C(C[O-])CCc1ccccc1 | 66.6
- O=C(NCS)C([S])CCc1ccccc1: O=C(NCS)C([S-])CCc1ccccc1 | 67.0
- O=C(NC[S])C(CO)CO: O=C(NC[S-])C(CO)CO | 68.5
- O=C(NCC(F)(F)F)C(O)C[S]: O=C(NCC(F)(F)F)C(O)C[S-] | 68.6
- O=C(O)[CH]C(C(=O)NCC1CC1)[N+](=O)[O-]: O=C(O)[CH-]C(C(=O)NCC1CC1)[N+](=O)[O-] | 70.0
- [O]C(CC(F)(F)F)C(=O)NCc1ccccc1: O=C(NCc1ccccc1)C([O-])CC(F)(F)F | 71.6
- O=C([N]CO)C(CC1CC1)C1CC1: O=C([N-]CO)C(CC1CC1)C1CC1 | 71.9
- O=C([N]CC1CC1)C(CO)CCc1ccccc1: O=C([N-]CC1CC1)C(CO)CCc1ccccc1 | 77.4
- O=C([N]CF)C(CCl)C1CC1: O=C([N-]CF)C(CCl)C1CC1 | 77.5
- O=C(O)CC(C(=O)[N]CC1CC1)[N+](=O)[O-]: O=C(O)CC(C(=O)[N-]CC1CC1)[N+](=O)[O-] | 80.6
- O=C([N]Cc1ccccc1)C(O)CC(F)(F)F: O=C([N-]Cc1ccccc1)C(O)CC(F)(F)F | 81.2
- O=C([N]CS)C(S)CCc1ccccc1: O=C([N-]CS)C(S)CCc1ccccc1 | 81.3
- O=C([N]Cc1ccccc1)C(Br)CCO: O=C([N-]Cc1ccccc1)C(Br)CCO | 82.4
- O=C([N]CS)C(CO)CO: O=C([N-]CS)C(CO)CO | 83.9
- O=C(CCC(F)(F)F)[N]C[N+](=O)[O-]: O=C(CCC(F)(F)F)[N-]C[N+](=O)[O-] | 87.9
- O=C([N]CC(F)(F)F)C(O)CS: O=C([N-]CC(F)(F)F)C(O)CS | 90.1
- O=C([N]CBr)C(F)CBr: O=C([N-]CBr)C(F)CBr | 90.6
- O=C([N]C[N+](=O)[O-])C(Br)CF: O=C([N-]C[N+](=O)[O-])C(Br)CF | 95.3
- [O]C(=O)CC(C(=O)NCC1CC1)[N+](=O)[O-]: O=C([O-])CC(C(=O)NCC1CC1)[N+](=O)[O-] | 102.9